# Calculated electron affinities of radicals (isolated molecules, 298.15 K, from a machine-learned potential, ±1.8 kJ/mol)

radical       anion          electron affinity (kJ/mol)
O=C1OC[C]1CO  O=C1OC[C-]1CO  218
[O]CC1COC1=O  O=C1OCC1C[O-]  244